Calculated interaction energies (gas phase, molecules kept rigid in the shapes that they have in contact, zero with the same shapes far apart, ±0.1 kcal/mol)

CO/C=C/N and CNC(C)=O (N-methylacetamide), H···O:

{"distance_angstrom": 1.69, "interaction_energy_kcal_per_mol": -3.5}
{"distance_angstrom": 1.89, "interaction_energy_kcal_per_mol": -6.2}
{"distance_angstrom": 2.09, "interaction_energy_kcal_per_mol": -6.8}
{"distance_angstrom": 2.29, "interaction_energy_kcal_per_mol": -6.5}
{"distance_angstrom": 2.49, "interaction_energy_kcal_per_mol": -5.8}
{"distance_angstrom": 2.79, "interaction_energy_kcal_per_mol": -4.6}
{"distance_angstrom": 3.09, "interaction_energy_kcal_per_mol": -3.5}
{"distance_angstrom": 3.59, "interaction_energy_kcal_per_mol": -2.3}
{"distance_angstrom": 4.09, "interaction_energy_kcal_per_mol": -1.5}
{"distance_angstrom": 5.09, "interaction_energy_kcal_per_mol": -0.7}
{"distance_angstrom": 6.09, "interaction_energy_kcal_per_mol": -0.3}
{"distance_angstrom": 8.09, "interaction_energy_kcal_per_mol": -0.1}

C#C (acetylene) and CC(N)=O (acetamide), C···O:

{"distance_angstrom": 2.74, "interaction_energy_kcal_per_mol": -2.3}
{"distance_angstrom": 2.94, "interaction_energy_kcal_per_mol": -4.6}
{"distance_angstrom": 3.14, "interaction_energy_kcal_per_mol": -5.1}
{"distance_angstrom": 3.34, "interaction_energy_kcal_per_mol": -4.9}
{"distance_angstrom": 3.54, "interaction_energy_kcal_per_mol": -4.3}
{"distance_angstrom": 3.84, "interaction_energy_kcal_per_mol": -3.3}
{"distance_angstrom": 4.14, "interaction_energy_kcal_per_mol": -2.4}
{"distance_angstrom": 4.64, "interaction_energy_kcal_per_mol": -1.5}
{"distance_angstrom": 5.14, "interaction_energy_kcal_per_mol": -0.9}
{"distance_angstrom": 6.14, "interaction_energy_kcal_per_mol": -0.4}
{"distance_angstrom": 7.14, "interaction_energy_kcal_per_mol": -0.2}
{"distance_angstrom": 9.14, "interaction_energy_kcal_per_mol": -0.1}

C#N (hydrogen cyanide) and CP (methylphosphine), H···P:

{"distance_angstrom": 2.37, "interaction_energy_kcal_per_mol": -2.1}
{"distance_angstrom": 2.57, "interaction_energy_kcal_per_mol": -3.2}
{"distance_angstrom": 2.77, "interaction_energy_kcal_per_mol": -3.5}
{"distance_angstrom": 2.97, "interaction_energy_kcal_per_mol": -3.3}
{"distance_angstrom": 3.17, "interaction_energy_kcal_per_mol": -3.0}
{"distance_angstrom": 3.47, "interaction_energy_kcal_per_mol": -2.4}
{"distance_angstrom": 3.77, "interaction_energy_kcal_per_mol": -1.9}
{"distance_angstrom": 4.27, "interaction_energy_kcal_per_mol": -1.3}
{"distance_angstrom": 4.77, "interaction_energy_kcal_per_mol": -0.9}
{"distance_angstrom": 5.77, "interaction_energy_kcal_per_mol": -0.4}
{"distance_angstrom": 6.77, "interaction_energy_kcal_per_mol": -0.2}
{"distance_angstrom": 8.77, "interaction_energy_kcal_per_mol": -0.1}

Cc1cncs1 and Fc1ccccc1 (fluorobenzene), S···C:

{"distance_angstrom": 3.31, "interaction_energy_kcal_per_mol": -2.3}
{"distance_angstrom": 3.51, "interaction_energy_kcal_per_mol": -4.2}
{"distance_angstrom": 3.71, "interaction_energy_kcal_per_mol": -4.7}
{"distance_angstrom": 3.91, "interaction_energy_kcal_per_mol": -4.4}
{"distance_angstrom": 4.11, "interaction_energy_kcal_per_mol": -3.9}
{"distance_angstrom": 4.41, "interaction_energy_kcal_per_mol": -3.0}
{"distance_angstrom": 4.71, "interaction_energy_kcal_per_mol": -2.3}
{"distance_angstrom": 5.21, "interaction_energy_kcal_per_mol": -1.4}
{"distance_angstrom": 5.71, "interaction_energy_kcal_per_mol": -0.8}
{"distance_angstrom": 6.71, "interaction_energy_kcal_per_mol": -0.3}
{"distance_angstrom": 7.71, "interaction_energy_kcal_per_mol": -0.2}
{"distance_angstrom": 9.71, "interaction_energy_kcal_per_mol": 0.0}

NCC[C@@H](F)S and CC#N (acetonitrile), S···C:

{"distance_angstrom": 3.30, "interaction_energy_kcal_per_mol": -3.9}
{"distance_angstrom": 3.50, "interaction_energy_kcal_per_mol": -5.8}
{"distance_angstrom": 3.70, "interaction_energy_kcal_per_mol": -6.2}
{"distance_angstrom": 3.90, "interaction_energy_kcal_per_mol": -6.0}
{"distance_angstrom": 4.10, "interaction_energy_kcal_per_mol": -5.4}
{"distance_angstrom": 4.40, "interaction_energy_kcal_per_mol": -4.4}
{"distance_angstrom": 4.70, "interaction_energy_kcal_per_mol": -3.5}
{"distance_angstrom": 5.20, "interaction_energy_kcal_per_mol": -2.4}
{"distance_angstrom": 5.70, "interaction_energy_kcal_per_mol": -1.7}
{"distance_angstrom": 6.70, "interaction_energy_kcal_per_mol": -0.9}
{"distance_angstrom": 7.70, "interaction_energy_kcal_per_mol": -0.5}
{"distance_angstrom": 9.70, "interaction_energy_kcal_per_mol": -0.2}

CBN and C#C (acetylene), N···C:

{"distance_angstrom": 3.13, "interaction_energy_kcal_per_mol": -1.0}
{"distance_angstrom": 3.33, "interaction_energy_kcal_per_mol": -2.0}
{"distance_angstrom": 3.53, "interaction_energy_kcal_per_mol": -2.2}
{"distance_angstrom": 3.73, "interaction_energy_kcal_per_mol": -2.1}
{"distance_angstrom": 3.93, "interaction_energy_kcal_per_mol": -1.8}
{"distance_angstrom": 4.23, "interaction_energy_kcal_per_mol": -1.4}
{"distance_angstrom": 4.53, "interaction_energy_kcal_per_mol": -1.0}
{"distance_angstrom": 5.03, "interaction_energy_kcal_per_mol": -0.6}
{"distance_angstrom": 5.53, "interaction_energy_kcal_per_mol": -0.4}
{"distance_angstrom": 6.53, "interaction_energy_kcal_per_mol": -0.2}
{"distance_angstrom": 7.53, "interaction_energy_kcal_per_mol": -0.1}
{"distance_angstrom": 9.53, "interaction_energy_kcal_per_mol": 0.0}